Relaxed molecules: computed positions (Å); atoms in the order of the SMILES, hydrogens last

## C#C/C=C\OCC(=C)OC

Bonds of each atom but hydrogen, with their lengths:
C1: C2 1.208, H11 1.061
C2: C1 1.208, C3 1.422
C3: C2 1.422, C4 1.339, H12 1.078
C4: C3 1.339, O5 1.350, H13 1.083
O5: C4 1.350, C6 1.413
C6: O5 1.413, C7 1.503, H14 1.094, H15 1.088
C7: C6 1.503, C8 1.333, O9 1.356
C8: C7 1.333, H16 1.077, H17 1.077
O9: C7 1.356, C10 1.415
C10: O9 1.415, H18 1.085, H19 1.091, H20 1.090

Angles: C1–C2–C3 179°, C2–C3–C4 124°, C3–C4–O5 122°, C4–O5–C6 115°, O5–C6–C7 113°, C6–C7–C8 125°, C6–C7–O9 108°, C8–C7–O9 127°, C7–O9–C10 116°

C3=C4 Z: C2 and O5 on the same side

atom  x (Å)   y (Å)   z (Å)
C1    -0.170  3.817   2.349
C2    -0.876  2.913   1.970
C3    -1.719  1.849   1.546
C4    -1.478  1.101   0.462
O5    -0.420  1.326   -0.346
C6    -0.199  0.334   -1.327
C7    0.500   -0.881  -0.786
C8    0.957   -0.999  0.461
O9    0.584   -1.804  -1.776
C10   1.260   -3.004  -1.452
H11   0.453   4.612   2.673
H12   -2.602  1.627   2.124
H13   -2.135  0.287   0.180
H14   -1.143  0.029   -1.788
H15   0.416   0.795   -2.097
H16   0.828   -0.175  1.143
H17   1.459   -1.885  0.813
H18   1.250   -3.611  -2.351
H19   2.289   -2.799  -1.154
H20   0.749   -3.530  -0.645

## C#CCC/C=C\CCO

Bonds of each atom but hydrogen, with their lengths:
C1: C2 1.206, H10 1.062
C2: C1 1.206, C3 1.462
C3: C2 1.462, C4 1.536, H11 1.090, H12 1.092
C4: C3 1.536, C5 1.498, H13 1.093, H14 1.089
C5: C4 1.498, C6 1.336, H15 1.086
C6: C5 1.336, C7 1.499, H16 1.085
C7: C6 1.499, C8 1.526, H17 1.089, H18 1.092
C8: C7 1.526, O9 1.414, H19 1.089, H20 1.095
O9: C8 1.414, H21 0.963

Angles: C1–C2–C3 179°, C2–C3–C4 113°, C3–C4–C5 111°, C4–C5–C6 127°, C5–C6–C7 127°, C6–C7–C8 112°, C7–C8–O9 112°

C5=C6 Z: C4 and C7 on the same side

atom  x (Å)   y (Å)   z (Å)
C1    -1.784  1.678   -1.609
C2    -1.487  0.523   -1.791
C3    -1.110  -0.875  -1.992
C4    -0.066  -1.357  -0.973
C5    -0.582  -1.252  0.429
C6    0.053   -0.733  1.484
C7    1.423   -0.125  1.505
C8    1.361   1.399   1.455
O9    0.920   1.877   0.200
H10   -2.038  2.698   -1.461
H11   -0.722  -0.997  -3.003
H12   -2.006  -1.494  -1.916
H13   0.165   -2.399  -1.207
H14   0.848   -0.779  -1.097
H15   -1.585  -1.639  0.585
H16   -0.481  -0.715  2.428
H17   2.029   -0.473  0.670
H18   1.931   -0.422  2.425
H19   2.357   1.815   1.598
H20   0.722   1.771   2.263
H21   0.055   1.501   0.006